# Bonds broken and formed, calculated (isolated molecules, 298.15 K, bond dissociation enthalpies in kJ/mol, from a machine-learned potential, ±2 kJ/mol)

COC(=O)CNC(=O)OCC=O + hydrogen peroxide (OO) -> formic acid (O=CO) + COC(=O)CNC(=O)OCO: ΔH -333 kJ/mol
  broken: C-C in COC(=O)CNC(=O)OCC=O 338, O-O in hydrogen peroxide (OO) 210
  formed: C-O in formic acid (O=CO) 457, C-O in COC(=O)CNC(=O)OCO 424

COC(=O)CNC(=O)OCCN + hydrogen ([H][H]) -> methyl formate (COC=O) + CNC(=O)OCCN: ΔH -10 kJ/mol
  broken: C-C in COC(=O)CNC(=O)OCCN 364, H-H in hydrogen ([H][H]) 435
  formed: C-H in methyl formate (COC=O) 416, C-H in CNC(=O)OCCN 393